Conformers (calculated, isolated molecules, atoms numbered as in the SMILES, hydrogens last, ±0.4 kJ/mol):

**COC(=O)c1cccc(CCCc2cnccn2)c1**

| conformer | shape | ΔE (kJ/mol) |
| --- | --- | --- |
| 1 | C1-O2-C3-O4 0°; O2-C3-C5-C6 -2°; C8-C9-C10-C11 -113°; C9-C10-C11-C12 57°; C10-C11-C12-C13 59° | 0.00 |
| 2 | C1-O2-C3-O4 0°; O2-C3-C5-C6 -179°; C8-C9-C10-C11 -115°; C9-C10-C11-C12 57°; C10-C11-C12-C13 60° | 0.32 |
| 3 | C1-O2-C3-O4 1°; O2-C3-C5-C6 1°; C8-C9-C10-C11 98°; C9-C10-C11-C12 -68°; C10-C11-C12-C13 -68° | 1.61 |
| 4 | C1-O2-C3-O4 0°; O2-C3-C5-C6 -180°; C8-C9-C10-C11 -97°; C9-C10-C11-C12 68°; C10-C11-C12-C13 68° | 2.03 |
| 5 | C1-O2-C3-O4 0°; O2-C3-C5-C6 0°; C8-C9-C10-C11 108°; C9-C10-C11-C12 -61°; C10-C11-C12-C13 -177° | 3.40 |

**COC(=O)c1cccc(CCO)c1C#CCl**

| conformer | shape | ΔE (kJ/mol) |
| --- | --- | --- |
| 1 | C1-O2-C3-O4 1°; O2-C3-C5-C6 20°; C8-C9-C10-C11 97°; C9-C10-C11-O12 -63°; C10-C11-O12-H27 66° | 0.00 |
| 2 | C1-O2-C3-O4 3°; O2-C3-C5-C6 -153°; C8-C9-C10-C11 -95°; C9-C10-C11-O12 63°; C10-C11-O12-H27 -65° | 0.54 |
| 3 | C1-O2-C3-O4 -2°; O2-C3-C5-C6 155°; C8-C9-C10-C11 -97°; C9-C10-C11-O12 63°; C10-C11-O12-H27 -65° | 0.64 |
| 4 | C1-O2-C3-O4 1°; O2-C3-C5-C6 17°; C8-C9-C10-C11 -96°; C9-C10-C11-O12 67°; C10-C11-O12-H27 -171° | 2.94 |
| 5 | C1-O2-C3-O4 -1°; O2-C3-C5-C6 -21°; C8-C9-C10-C11 -97°; C9-C10-C11-O12 66°; C10-C11-O12-H27 -170° | 2.96 |